## Computed reaction enthalpies from bond strengths (gas phase, 298.15 K, bond dissociation enthalpies in kJ/mol, machine-learned potential, ±2 kJ/mol)

OCc1ccc(CO)cc1 + water, O → hydrogen peroxide, OO + Cc1ccc(CO)cc1
Broken: O-C in OCc1ccc(CO)cc1 339.2, O-H in water, O 496.4
Formed: O-O in hydrogen peroxide, OO 209.5, C-H in Cc1ccc(CO)cc1 373.9
ΔH = 835.6 - 583.4 = 252.2 kJ/mol

COC(=O)c1nc(CO)c[nH]1 + hydrogen chloride, Cl → COC(=O)c1nc(CO)c(Cl)[nH]1 + hydrogen, [H][H]
Broken: C-H in COC(=O)c1nc(CO)c[nH]1 505.5, Cl-H in hydrogen chloride, Cl 431.1
Formed: C-Cl in COC(=O)c1nc(CO)c(Cl)[nH]1 422.5, H-H in hydrogen, [H][H] 435.4
ΔH = 936.6 - 857.9 = 78.7 kJ/mol